# Enthalpies of isomers of C10H12N4O (calculated, gas phase, 298.15 K, from a machine-learned potential, ±3 kJ/mol)

isomer	ΔH relative to the lowest isomer listed (kJ/mol)
CN(C(=O)c1ccn(C)n1)c1cc[nH]c1	0.0
CCOc1ccccc1Cn1cnnn1	80.1